**Computed bond lengths and angles (gas phase, atoms numbered as in the SMILES, hydrogens last)**

C#CC[C@@H]1C(=O)N[C@H]1S(C)(=O)=O:

bond	length (Å)
C1#C2	1.205
C2-C3	1.462
C3-C4	1.521
C4-C5	1.541
C5=O6	1.196
C5-N7	1.378
N7-C8	1.448
C8-S9	1.795
S9-C10	1.763
S9=O11	1.433
S9=O12	1.435
C8-C4	1.548
C1-H13	1.062
C3-H14	1.090
C3-H15	1.092
C4-H16	1.088
N7-H17	1.008
C8-H18	1.091
C10-H19	1.086
C10-H20	1.088
C10-H21	1.087

angle	value (degrees)
C1-C2-C3	177.9
C2-C3-C4	111.4
C3-C4-C5	115.3
C3-C4-C8	116.3
C5-C4-C8	85.0
C4-C5-O6	135.6
C4-C5-N7	91.2
O6-C5-N7	133.1
C5-N7-C8	95.3
N7-C8-S9	110.8
N7-C8-C4	88.4
S9-C8-C4	115.6
C8-S9-C10	103.0
C8-S9-O11	108.3

C#CC[C@@H]1C(=O)N[C@@H]1c1ccc(C#N)cc1:

bond	length (Å)
C1#C2	1.205
C2-C3	1.461
C3-C4	1.519
C4-C5	1.536
C5=O6	1.201
C5-N7	1.370
N7-C8	1.461
C8-C9	1.501
C9:C10	1.394
C10:C11	1.388
C11:C12	1.395
C12-C13	1.434
C13#N14	1.158
C12:C15	1.396
C15:C16	1.385
C8-C4	1.571
C16:C9	1.395
C1-H17	1.062
C3-H18	1.091
C3-H19	1.091
C4-H20	1.089
N7-H21	1.007
C8-H22	1.090
C10-H23	1.081
C11-H24	1.080
C15-H25	1.080
C16-H26	1.082

angle	value (degrees)
C1-C2-C3	178.5
C2-C3-C4	112.0
C3-C4-C5	115.9
C3-C4-C8	119.5
C5-C4-C8	85.5
C4-C5-O6	135.5
C4-C5-N7	91.5
O6-C5-N7	133.0
C5-N7-C8	96.2
N7-C8-C9	115.9
N7-C8-C4	86.8
C9-C8-C4	117.6
C8-C9-C10	121.7
C8-C9-C16	119.1

C#CC[C@@H]1C(=O)N[C@H]1c1ccc(C#N)cc1:

bond	length (Å)
C1#C2	1.205
C2-C3	1.462
C3-C4	1.519
C4-C5	1.537
C5=O6	1.200
C5-N7	1.372
N7-C8	1.465
C8-C9	1.500
C9:C10	1.394
C10:C11	1.386
C11:C12	1.396
C12-C13	1.434
C13#N14	1.158
C12:C15	1.396
C15:C16	1.387
C8-C4	1.561
C16:C9	1.394
C1-H17	1.062
C3-H18	1.090
C3-H19	1.092
C4-H20	1.089
N7-H21	1.007
C8-H22	1.092
C10-H23	1.082
C11-H24	1.080
C15-H25	1.080
C16-H26	1.081

angle	value (degrees)
C1-C2-C3	177.7
C2-C3-C4	111.4
C3-C4-C5	115.0
C3-C4-C8	116.8
C5-C4-C8	85.5
C4-C5-O6	135.5
C4-C5-N7	91.4
O6-C5-N7	133.1
C5-N7-C8	95.7
N7-C8-C9	116.3
N7-C8-C4	87.0
C9-C8-C4	117.0
C8-C9-C10	119.3
C8-C9-C16	121.2

C#CC[C@@H]1C(=O)N[C@@H]1c1ccc(Cl)cc1:

bond	length (Å)
C1#C2	1.205
C2-C3	1.461
C3-C4	1.519
C4-C5	1.537
C5=O6	1.201
C5-N7	1.368
N7-C8	1.462
C8-C9	1.501
C9:C10	1.393
C10:C11	1.390
C11:C12	1.387
C12-Cl13	1.731
C12:C14	1.389
C14:C15	1.388
C8-C4	1.570
C15:C9	1.394
C1-H16	1.062
C3-H17	1.091
C3-H18	1.091
C4-H19	1.089
N7-H20	1.007
C8-H21	1.090
C10-H22	1.082
C11-H23	1.080
C14-H24	1.080
C15-H25	1.082

angle	value (degrees)
C1-C2-C3	178.4
C2-C3-C4	112.0
C3-C4-C5	115.9
C3-C4-C8	119.3
C5-C4-C8	85.5
C4-C5-O6	135.5
C4-C5-N7	91.4
O6-C5-N7	133.1
C5-N7-C8	96.3
N7-C8-C9	115.8
N7-C8-C4	86.7
C9-C8-C4	117.9
C8-C9-C10	121.8
C8-C9-C15	119.3

C#CC[C@@H]1C(=O)N[C@H]1c1ccc(Cl)cc1:

bond	length (Å)
C1#C2	1.205
C2-C3	1.462
C3-C4	1.520
C4-C5	1.537
C5=O6	1.201
C5-N7	1.370
N7-C8	1.465
C8-C9	1.500
C9:C10	1.393
C10:C11	1.390
C11:C12	1.388
C12-Cl13	1.731
C12:C14	1.389
C14:C15	1.389
C8-C4	1.561
C15:C9	1.394
C1-H16	1.062
C3-H17	1.090
C3-H18	1.092
C4-H19	1.089
N7-H20	1.007
C8-H21	1.092
C10-H22	1.082
C11-H23	1.080
C14-H24	1.080
C15-H25	1.082

angle	value (degrees)
C1-C2-C3	177.8
C2-C3-C4	111.5
C3-C4-C5	114.8
C3-C4-C8	116.8
C5-C4-C8	85.6
C4-C5-O6	135.5
C4-C5-N7	91.4
O6-C5-N7	133.1
C5-N7-C8	95.8
N7-C8-C9	116.4
N7-C8-C4	87.0
C9-C8-C4	117.4
C8-C9-C10	121.5
C8-C9-C15	119.4

C#CC[C@@H]1CC(=O)N1:

bond	length (Å)
C1#C2	1.205
C2-C3	1.461
C3-C4	1.521
C4-C5	1.548
C5-C6	1.539
C6=O7	1.201
C6-N8	1.370
N8-C4	1.462
C1-H9	1.062
C3-H10	1.091
C3-H11	1.091
C4-H12	1.090
C5-H13	1.086
C5-H14	1.087
N8-H15	1.006

angle	value (degrees)
C1-C2-C3	177.3
C2-C3-C4	111.2
C3-C4-C5	116.2
C3-C4-N8	114.2
C5-C4-N8	87.4
C4-C5-C6	85.8
C5-C6-O7	136.0
C5-C6-N8	91.1
O7-C6-N8	132.9
C6-N8-C4	95.7